**Calculated conformers of O=C(O)CBOC(F)(F)F (isolated molecules, atoms numbered as in the SMILES, hydrogens last, ±0.1 kcal/mol)**

| conformer | shape | ΔE (kcal/mol) |
| --- | --- | --- |
| 1 | O1-C2-O3-H11 -2°; O1-C2-C4-B5 94°; C2-C4-B5-O6 0°; C4-B5-O6-C7 -180°; B5-O6-C7-F8 -61° | 0.00 |
| 2 | O1-C2-O3-H11 -1°; O1-C2-C4-B5 99°; C2-C4-B5-O6 -167°; C4-B5-O6-C7 -179°; B5-O6-C7-F8 -61° | 0.36 |
| 3 | O1-C2-O3-H11 0°; O1-C2-C4-B5 95°; C2-C4-B5-O6 169°; C4-B5-O6-C7 178°; B5-O6-C7-F8 -61° | 0.38 |